Bonds broken and formed, calculated (isolated molecules, 298.15 K, bond dissociation enthalpies in kJ/mol, ±2 kJ/mol)

Cc1nccc([N+](=O)[O-])n1 + ClCl -> O=[N+]([O-])c1ccnc(CCl)n1 + Cl: ΔH -100.7 kJ/mol
  broken: C-H in Cc1nccc([N+](=O)[O-])n1 387.0, Cl-Cl in ClCl 242.0
  formed: C-Cl in O=[N+]([O-])c1ccnc(CCl)n1 298.6, H-Cl in Cl 431.1

C#Cc1ncc(C#N)cn1 + S -> C#CS + N#Cc1cncnc1: ΔH 30.3 kJ/mol
  broken: C-C in C#Cc1ncc(C#N)cn1 559.4, S-H in S 380.5
  formed: C-S in C#CS 449.8, C-H in N#Cc1cncnc1 459.8

CN(C)CNS(=O)(=O)CC(=O)O + S -> CN(C)CNS(=O)(=O)CS + O=CO: ΔH 28.1 kJ/mol
  broken: C-C in CN(C)CNS(=O)(=O)CC(=O)O 386.9, S-H in S 380.5
  formed: C-S in CN(C)CNS(=O)(=O)CS 327.7, C-H in O=CO 411.6

C=CN1CCN(C(=O)OC)CC1 + BrBr -> COC(=O)N1CCN(Br)CC1 + C=CBr: ΔH 61.3 kJ/mol
  broken: N-C in C=CN1CCN(C(=O)OC)CC1 405.0, Br-Br in BrBr 192.5
  formed: N-Br in COC(=O)N1CCN(Br)CC1 202.3, C-Br in C=CBr 333.9

O=C(O)CC(=O)NCC1CC1 + [H][H] -> CC(=O)O + O=CNCC1CC1: ΔH -17.5 kJ/mol
  broken: C-C in O=C(O)CC(=O)NCC1CC1 353.1, H-H in [H][H] 435.4
  formed: C-H in CC(=O)O 412.6, C-H in O=CNCC1CC1 393.4